Computed bond dissociation enthalpies (gas phase, 298.15 K, machine-learned potential, ±2 kJ/mol)

C#CCSC:

bond	radicals formed	bond dissociation enthalpy (kJ/mol)
C-H	[C]#CCSC + hydrogen atom, [H]	557
C-C	[C]#C + [CH2]SC	486
C-H	C#CCS[CH2] + hydrogen atom, [H]	396
C-H	C#C[CH]SC + hydrogen atom, [H]	344
C-S	C#CC[S] + methyl radical, [CH3]	315
C-S	C#C[CH2] + C[S]	254

CC(C)(C)N1CCC(C(F)(F)F)CC1:

bond	radicals formed	bond dissociation enthalpy (kJ/mol)
C-F	CC(C)(C)N1CCC([C](F)F)CC1 + fluorine atom, [F]	535
C-C	CC(C)(C)N1CC[CH]CC1 + F[C](F)F	424
C-H	CC(C)(C)N1C[CH]C(C(F)(F)F)CC1 + hydrogen atom, [H]	424
C-H	[CH2]C(C)(C)N1CCC(C(F)(F)F)CC1 + hydrogen atom, [H]	423
C-H	CC(C)(C)N1CC[C](C(F)(F)F)CC1 + hydrogen atom, [H]	417
C-H	CC(C)(C)N1[CH]CC(C(F)(F)F)CC1 + hydrogen atom, [H]	382
C-C	methyl radical, [CH3] + C[C](C)N1CCC(C(F)(F)F)CC1	340
C-N	tert-butyl radical, C[C](C)C + FC(F)(F)C1CC[N]CC1	320